Conformers (computed, isolated molecules, atoms numbered as in the SMILES, hydrogens last, ±0.4 kJ/mol)

CC(=O)N(C/C=N\O)c1cc(N(CN)C2CCCC2)ncc1C

conformer: shape | energy above the lowest (kJ/mol)
- 1: C1-C2-N4-C5 176°; C2-N4-C5-C6 -81°; N4-C5-C6-N7 -115°; C6-N7-O8-H30 180°; C2-N4-C9-C10 87° | 0.00
- 2: C1-C2-N4-C5 -176°; C2-N4-C5-C6 123°; N4-C5-C6-N7 -63°; C6-N7-O8-H30 -173°; C2-N4-C9-C10 -92° | 1.82
- 3: C1-C2-N4-C5 168°; C2-N4-C5-C6 130°; N4-C5-C6-N7 123°; C6-N7-O8-H30 175°; C2-N4-C9-C10 115° | 3.25
- 4: C1-C2-N4-C5 178°; C2-N4-C5-C6 132°; N4-C5-C6-N7 -79°; C6-N7-O8-H30 -176°; C2-N4-C9-C10 104° | 6.97
- 5: C1-C2-N4-C5 -17°; C2-N4-C5-C6 155°; N4-C5-C6-N7 114°; C6-N7-O8-H30 -143°; C2-N4-C9-C10 120°; hydrogen bond O8-H···N14 1.86 Å | 10.91

CC(=O)N(CCCc1nnns1)c1cc(N(O)C#N)c[nH]1

- 1: C1-C2-N4-C5 -5°; C2-N4-C5-C6 -84°; N4-C5-C6-C7 -57°; C5-C6-C7-C8 74°; C6-C7-C8-N9 29°; hydrogen bond N21-H···O3 1.89 Å | 0.00
- 2: C1-C2-N4-C5 9°; C2-N4-C5-C6 119°; N4-C5-C6-C7 -41°; C5-C6-C7-C8 -58°; C6-C7-C8-N9 -34°; hydrogen bond N21-H···O3 1.92 Å | 4.57
- 3: C1-C2-N4-C5 3°; C2-N4-C5-C6 96°; N4-C5-C6-C7 175°; C5-C6-C7-C8 68°; C6-C7-C8-N9 9°; hydrogen bond N21-H···O3 1.91 Å | 4.67
- 4: C1-C2-N4-C5 9°; C2-N4-C5-C6 118°; N4-C5-C6-C7 -41°; C5-C6-C7-C8 -59°; C6-C7-C8-N9 -34°; hydrogen bond N21-H···O3 1.91 Å | 6.57
- 5: C1-C2-N4-C5 3°; C2-N4-C5-C6 97°; N4-C5-C6-C7 180°; C5-C6-C7-C8 76°; C6-C7-C8-N9 -56°; hydrogen bond N21-H···O3 1.91 Å | 7.22

CC(=O)N(CCO)[C@@H]1CSCN1

- 1: C1-C2-N4-C5 6°; C2-N4-C5-C6 -111°; N4-C5-C6-O7 61°; C5-C6-O7-H20 -66°; C2-N4-C8-C9 67°; hydrogen bond N12-H···O3 2.14 Å | 0.00
- 2: C1-C2-N4-C5 -177°; C2-N4-C5-C6 -71°; N4-C5-C6-O7 92°; C5-C6-O7-H20 -43°; C2-N4-C8-C9 -116°; hydrogen bond O7-H···O3 1.87 Å | 3.34
- 3: C1-C2-N4-C5 173°; C2-N4-C5-C6 76°; N4-C5-C6-O7 -85°; C5-C6-O7-H20 33°; C2-N4-C8-C9 -126°; hydrogen bond O7-H···O3 1.86 Å | 6.48
- 4: C1-C2-N4-C5 -173°; C2-N4-C5-C6 -80°; N4-C5-C6-O7 80°; C5-C6-O7-H20 -26°; C2-N4-C8-C9 -103°; hydrogen bond O7-H···O3 1.85 Å | 6.75
- 5: C1-C2-N4-C5 172°; C2-N4-C5-C6 86°; N4-C5-C6-O7 -178°; C5-C6-O7-H20 76°; C2-N4-C8-C9 -146° | 7.49

CC(=O)N(CF)c1nnno1

- 1: C1-C2-N4-C5 -178°; C2-N4-C5-F6 92°; C2-N4-C7-N8 6° | 0.00
- 2: C1-C2-N4-C5 -177°; C2-N4-C5-F6 88°; C2-N4-C7-N8 -176° | 1.78
- 3: C1-C2-N4-C5 2°; C2-N4-C5-F6 80°; C2-N4-C7-N8 179° | 10.15
- 4: C1-C2-N4-C5 12°; C2-N4-C5-F6 77°; C2-N4-C7-N8 29° | 21.71

CC(=O)N(CN(C)C)c1c[nH]cc1N(N)C#N

- 1: C1-C2-N4-C5 -8°; C2-N4-C5-N6 79°; N4-C5-N6-C7 65°; C2-N4-C9-C10 -126°; C12-C13-N14-N15 75°; hydrogen bond N15-H···O3 2.10 Å | 0.00
- 2: C1-C2-N4-C5 178°; C2-N4-C5-N6 99°; N4-C5-N6-C7 150°; C2-N4-C9-C10 108°; C12-C13-N14-N15 146°; hydrogen bond N15-H···N6 2.14 Å | 1.47
- 3: C1-C2-N4-C5 -179°; C2-N4-C5-N6 94°; N4-C5-N6-C7 -133°; C2-N4-C9-C10 123°; C12-C13-N14-N15 151°; hydrogen bond N15-H···N6 2.02 Å | 3.25
- 4: C1-C2-N4-C5 163°; C2-N4-C5-N6 106°; N4-C5-N6-C7 -64°; C2-N4-C9-C10 117°; C12-C13-N14-N15 129° | 13.64

CC(=O)N(CN)c1c(N)c(C)nc2n[nH]cc12

- 1: C1-C2-N4-C5 174°; C2-N4-C5-N6 -69°; N4-C5-N6-H23 78°; C2-N4-C7-C8 85°; C7-C8-N9-H25 162°; hydrogen bond N9-H···N6 2.11 Å | 0.00
- 2: C1-C2-N4-C5 -174°; C2-N4-C5-N6 -76°; N4-C5-N6-H23 -61°; C2-N4-C7-C8 75°; C7-C8-N9-H25 22° | 8.84
- 3: C1-C2-N4-C5 -178°; C2-N4-C5-N6 74°; N4-C5-N6-H23 60°; C2-N4-C7-C8 104°; C7-C8-N9-H25 17° | 9.02
- 4: C1-C2-N4-C5 177°; C2-N4-C5-N6 73°; N4-C5-N6-H23 -60°; C2-N4-C7-C8 -96°; C7-C8-N9-H25 21° | 10.19
- 5: C1-C2-N4-C5 11°; C2-N4-C5-N6 91°; N4-C5-N6-H23 60°; C2-N4-C7-C8 -58°; C7-C8-N9-H25 47°; hydrogen bond N9-H···O3 1.99 Å | 16.55